## Calculated reaction enthalpies from bond strengths (isolated molecules, 298.15 K, bond dissociation enthalpies in kJ/mol, from a machine-learned potential, ±2 kJ/mol)

C=CCCC(C#N)C1CC1 + F -> C=CCCF + N#CCC1CC1
Broken: C-C in C=CCCC(C#N)C1CC1 332.9, F-H in F 570.3
Formed: C-F in C=CCCF 473.1, C-H in N#CCC1CC1 374.4
ΔH = 903.2 - 847.5 = 55.7 kJ/mol

C=CCCC(C)C#N + Br -> C=CCBr + CC(C)C#N
Broken: C-C in C=CCCC(C)C#N 322.9, Br-H in Br 364.7
Formed: C-Br in C=CCBr 234.9, C-H in CC(C)C#N 431.6
ΔH = 687.6 - 666.5 = 21.1 kJ/mol

CC#CC(C#N)CC + OO -> CC#CC(O)C#N + CCO
Broken: C-C in CC#CC(C#N)CC 301.5, O-O in OO 209.5
Formed: C-O in CC#CC(O)C#N 304.9, C-O in CCO 392.7
ΔH = 511.0 - 697.6 = -186.6 kJ/mol

CC#CCC(C#N)C(F)(F)F + ClCl -> Cl + CC#CC(Cl)C(C#N)C(F)(F)F
Broken: H-C in CC#CCC(C#N)C(F)(F)F 375.9, Cl-Cl in ClCl 242.0
Formed: H-Cl in Cl 431.1, C-Cl in CC#CC(Cl)C(C#N)C(F)(F)F 283.3
ΔH = 617.9 - 714.4 = -96.5 kJ/mol

CC#CCC(C#N)CC(=O)O + ClCl -> CC#CCC(Cl)C#N + O=C(O)CCl
Broken: C-C in CC#CCC(C#N)CC(=O)O 331.2, Cl-Cl in ClCl 242.0
Formed: C-Cl in CC#CCC(Cl)C#N 303.0, C-Cl in O=C(O)CCl 317.5
ΔH = 573.2 - 620.5 = -47.3 kJ/mol

CC(=O)CC(C#N)[N+](=O)[O-] + C -> CC(C#N)[N+](=O)[O-] + CC(C)=O
Broken: C-C in CC(=O)CC(C#N)[N+](=O)[O-] 333.7, C-H in C 438.0
Formed: C-C in CC(C#N)[N+](=O)[O-] 357.8, C-H in CC(C)=O 403.2
ΔH = 771.7 - 761.0 = 10.7 kJ/mol